## Acidities (computed, isolated molecules, 298.15 K, machine-learned potential, ±0.5 kcal/mol)

### COC(=O)C(=O)CC(=O)CCO

| ion formed | atom | deprotonation enthalpy (kcal/mol) |
| --- | --- | --- |
| COC(=O)C(=O)[CH-]C(=O)CCO | C | 326.8 |
| COC(=O)C(=O)CC(=O)[CH-]CO | C | 346.8 |

### COC(=O)CC(=O)C(C)(C)C

| ion formed | atom | deprotonation enthalpy (kcal/mol) |
| --- | --- | --- |
| COC(=O)[CH-]C(=O)C(C)(C)C | C | 343.6 |

### COC(=O)CC(=O)OC(C)=O

| ion formed | atom | deprotonation enthalpy (kcal/mol) |
| --- | --- | --- |
| COC(=O)[CH-]C(=O)OC(C)=O | C | 335.1 |
| [CH2-]C(=O)OC(=O)CC(=O)OC | C | 350.1 |

### COC(=O)CC(=O)S

| ion formed | atom | deprotonation enthalpy (kcal/mol) |
| --- | --- | --- |
| COC(=O)CC(=O)[S-] | S | 329.0 |
| COC(=O)[CH-]C(=O)S | C | 334.2 |

### COCC(=O)CC(=O)C#N

| ion formed | atom | deprotonation enthalpy (kcal/mol) |
| --- | --- | --- |
| COCC(=O)[CH-]C(=O)C#N | C | 318.9 |
| CO[CH-]C(=O)CC(=O)C#N | C | 348.9 |